Electron affinities of radicals, computed (isolated molecules, 298.15 K, machine-learned potential, ±0.6 kcal/mol)

| radical | anion | electron affinity (kcal/mol) |
| --- | --- | --- |
| COc1cccc2cc(C([O])=O)[nH]c12 | COc1cccc2cc(C(=O)[O-])[nH]c12 | 89.5 |
| COc1cccc2c1[N]C(C(=O)O)=C2 | COc1cccc2cc(C(=O)O)[n-]c12 | 72.6 |
| COc1cccc2c1[N]C(C(C)(C)C)=C2 | COc1cccc2cc(C(C)(C)C)[n-]c12 | 59.1 |